A relaxed molecule: calculated positions (Å); atoms in the order of the SMILES, hydrogens last

14
C5H6O3
O 0.56 1.59 1.13
C 0.25 0.74 0.33
C 0.17 -0.72 0.71
C 1.08 -1.19 1.76
O -0.30 -0.96 2.03
C -0.08 1.10 -1.08
C -1.27 0.52 -1.72
O 0.03 0.06 -2.05
H -0.17 -1.41 -0.05
H 1.38 -2.23 1.76
H 1.75 -0.48 2.21
H 0.26 2.08 -1.39
H -1.88 -0.18 -1.16
H -1.77 1.09 -2.49

Bonds of each atom but hydrogen, with their lengths:
O1: C2 1.21
C2: O1 1.21, C3 1.51, C6 1.49
C3: C2 1.51, C4 1.47, O5 1.42, H9 1.08
C4: C3 1.47, O5 1.42, H10 1.08, H11 1.07
O5: C3 1.42, C4 1.42
C6: C2 1.49, C7 1.47, O8 1.43, H12 1.08
C7: C6 1.47, O8 1.42, H13 1.08, H14 1.08
O8: C6 1.43, C7 1.42

Double bond: O1=C2

SMILES: O=C([C@H]1CO1)[C@@H]1CO1